## Reaction enthalpies from bond strengths (computed, gas phase, 298.15 K, bond dissociation enthalpies in kcal/mol, ±0.6 kcal/mol)

CC(O)(O)c1ccc(C(F)(F)F)cc1 + F -> CC(O)(O)F + FC(F)(F)c1ccccc1
Broken: C-C in CC(O)(O)c1ccc(C(F)(F)F)cc1 100.9, F-H in F 136.3
Formed: C-F in CC(O)(O)F 123.6, C-H in FC(F)(F)c1ccccc1 113.1
ΔH = 237.2 - 236.7 = 0.5 kcal/mol